Bond lengths and angles (computed, gas phase, atoms numbered as in the SMILES, hydrogens last)

CSc1cccn1[C@H](CCO)[C@@H](O)S(=O)(=O)[C@H]1C[C@@H]2CO[C@@H]21

{"bond": "C1-S2", "length_angstrom": 1.812}
{"bond": "S2-C3", "length_angstrom": 1.741}
{"bond": "C3:C4", "length_angstrom": 1.380}
{"bond": "C4:C5", "length_angstrom": 1.414}
{"bond": "C5:C6", "length_angstrom": 1.376}
{"bond": "C6:N7", "length_angstrom": 1.371}
{"bond": "N7-C8", "length_angstrom": 1.454}
{"bond": "C8-C9", "length_angstrom": 1.541}
{"bond": "C9-C10", "length_angstrom": 1.510}
{"bond": "C10-O11", "length_angstrom": 1.433}
{"bond": "C8-C12", "length_angstrom": 1.532}
{"bond": "C12-O13", "length_angstrom": 1.387}
{"bond": "C12-S14", "length_angstrom": 1.820}
{"bond": "S14=O15", "length_angstrom": 1.442}
{"bond": "S14=O16", "length_angstrom": 1.437}
{"bond": "S14-C17", "length_angstrom": 1.766}
{"bond": "C17-C18", "length_angstrom": 1.555}
{"bond": "C18-C19", "length_angstrom": 1.542}
{"bond": "C19-C20", "length_angstrom": 1.530}
{"bond": "C20-O21", "length_angstrom": 1.452}
{"bond": "O21-C22", "length_angstrom": 1.433}
{"bond": "N7:C3", "length_angstrom": 1.385}
{"bond": "C22-C17", "length_angstrom": 1.545}
{"bond": "C22-C19", "length_angstrom": 1.546}

{"angle": "C1-S2-C3", "value_degrees": 101.0}
{"angle": "S2-C3-C4", "value_degrees": 129.2}
{"angle": "S2-C3-N7", "value_degrees": 123.0}
{"angle": "C4-C3-N7", "value_degrees": 107.8}
{"angle": "C3-C4-C5", "value_degrees": 107.6}
{"angle": "C4-C5-C6", "value_degrees": 107.3}
{"angle": "C5-C6-N7", "value_degrees": 108.5}
{"angle": "C6-N7-C8", "value_degrees": 126.7}
{"angle": "C6-N7-C3", "value_degrees": 108.8}
{"angle": "C8-N7-C3", "value_degrees": 124.1}
{"angle": "N7-C8-C9", "value_degrees": 111.9}
{"angle": "N7-C8-C12", "value_degrees": 110.0}
{"angle": "C9-C8-C12", "value_degrees": 117.3}
{"angle": "C8-C9-C10", "value_degrees": 117.1}

CSc1ccnc(F)c1COc1cccc(S)c1

{"bond": "C1-S2", "length_angstrom": 1.798}
{"bond": "S2-C3", "length_angstrom": 1.750}
{"bond": "C3:C4", "length_angstrom": 1.398}
{"bond": "C4:C5", "length_angstrom": 1.383}
{"bond": "C5:N6", "length_angstrom": 1.338}
{"bond": "N6:C7", "length_angstrom": 1.308}
{"bond": "C7-F8", "length_angstrom": 1.336}
{"bond": "C7:C9", "length_angstrom": 1.391}
{"bond": "C9-C10", "length_angstrom": 1.494}
{"bond": "C10-O11", "length_angstrom": 1.423}
{"bond": "O11-C12", "length_angstrom": 1.361}
{"bond": "C12:C13", "length_angstrom": 1.391}
{"bond": "C13:C14", "length_angstrom": 1.395}
{"bond": "C14:C15", "length_angstrom": 1.384}
{"bond": "C15:C16", "length_angstrom": 1.399}
{"bond": "C16-S17", "length_angstrom": 1.763}
{"bond": "C16:C18", "length_angstrom": 1.387}
{"bond": "C9:C3", "length_angstrom": 1.402}
{"bond": "C18:C12", "length_angstrom": 1.395}

{"angle": "C1-S2-C3", "value_degrees": 102.1}
{"angle": "S2-C3-C4", "value_degrees": 123.6}
{"angle": "S2-C3-C9", "value_degrees": 118.0}
{"angle": "C4-C3-C9", "value_degrees": 118.4}
{"angle": "C3-C4-C5", "value_degrees": 118.8}
{"angle": "C4-C5-N6", "value_degrees": 123.9}
{"angle": "C5-N6-C7", "value_degrees": 115.7}
{"angle": "N6-C7-F8", "value_degrees": 115.2}
{"angle": "N6-C7-C9", "value_degrees": 127.1}
{"angle": "F8-C7-C9", "value_degrees": 117.7}
{"angle": "C7-C9-C10", "value_degrees": 122.0}
{"angle": "C7-C9-C3", "value_degrees": 116.1}
{"angle": "C10-C9-C3", "value_degrees": 121.9}
{"angle": "C9-C10-O11", "value_degrees": 107.3}

CSc1ccnc(/N=N/[C@]23CCC[C@H]2CCN[C@@H]3S)c1N(C)C

{"bond": "C1-S2", "length_angstrom": 1.800}
{"bond": "S2-C3", "length_angstrom": 1.748}
{"bond": "C3:C4", "length_angstrom": 1.394}
{"bond": "C4:C5", "length_angstrom": 1.388}
{"bond": "C5:N6", "length_angstrom": 1.333}
{"bond": "N6:C7", "length_angstrom": 1.329}
{"bond": "C7-N8", "length_angstrom": 1.435}
{"bond": "N8=N9", "length_angstrom": 1.240}
{"bond": "N9-C10", "length_angstrom": 1.476}
{"bond": "C10-C11", "length_angstrom": 1.529}
{"bond": "C11-C12", "length_angstrom": 1.544}
{"bond": "C12-C13", "length_angstrom": 1.546}
{"bond": "C13-C14", "length_angstrom": 1.530}
{"bond": "C14-C15", "length_angstrom": 1.526}
{"bond": "C15-C16", "length_angstrom": 1.522}
{"bond": "C16-N17", "length_angstrom": 1.462}
{"bond": "N17-C18", "length_angstrom": 1.449}
{"bond": "C18-S19", "length_angstrom": 1.835}
{"bond": "C7:C20", "length_angstrom": 1.395}
{"bond": "C20-N21", "length_angstrom": 1.418}
{"bond": "N21-C22", "length_angstrom": 1.455}
{"bond": "N21-C23", "length_angstrom": 1.456}
{"bond": "C20:C3", "length_angstrom": 1.402}
{"bond": "C14-C10", "length_angstrom": 1.540}
{"bond": "C18-C10", "length_angstrom": 1.543}

{"angle": "C1-S2-C3", "value_degrees": 101.1}
{"angle": "S2-C3-C4", "value_degrees": 125.6}
{"angle": "S2-C3-C20", "value_degrees": 115.9}
{"angle": "C4-C3-C20", "value_degrees": 118.5}
{"angle": "C3-C4-C5", "value_degrees": 118.6}
{"angle": "C4-C5-N6", "value_degrees": 124.2}
{"angle": "C5-N6-C7", "value_degrees": 116.4}
{"angle": "N6-C7-N8", "value_degrees": 116.8}
{"angle": "N6-C7-C20", "value_degrees": 125.3}
{"angle": "N8-C7-C20", "value_degrees": 117.8}
{"angle": "C7-N8-N9", "value_degrees": 112.1}
{"angle": "N8-N9-C10", "value_degrees": 115.3}
{"angle": "N9-C10-C11", "value_degrees": 114.4}
{"angle": "N9-C10-C14", "value_degrees": 104.8}

CSc1ccnc(NC(=O)[C@H]2C[C@H](C(F)(F)F)CN2)c1

{"bond": "C1-S2", "length_angstrom": 1.796}
{"bond": "S2-C3", "length_angstrom": 1.748}
{"bond": "C3:C4", "length_angstrom": 1.399}
{"bond": "C4:C5", "length_angstrom": 1.381}
{"bond": "C5:N6", "length_angstrom": 1.337}
{"bond": "N6:C7", "length_angstrom": 1.331}
{"bond": "C7-N8", "length_angstrom": 1.397}
{"bond": "N8-C9", "length_angstrom": 1.356}
{"bond": "C9=O10", "length_angstrom": 1.219}
{"bond": "C9-C11", "length_angstrom": 1.534}
{"bond": "C11-C12", "length_angstrom": 1.543}
{"bond": "C12-C13", "length_angstrom": 1.541}
{"bond": "C13-C14", "length_angstrom": 1.506}
{"bond": "C14-F15", "length_angstrom": 1.337}
{"bond": "C14-F16", "length_angstrom": 1.339}
{"bond": "C14-F17", "length_angstrom": 1.347}
{"bond": "C13-C18", "length_angstrom": 1.541}
{"bond": "C18-N19", "length_angstrom": 1.464}
{"bond": "C7:C20", "length_angstrom": 1.397}
{"bond": "C20:C3", "length_angstrom": 1.390}
{"bond": "N19-C11", "length_angstrom": 1.463}

{"angle": "C1-S2-C3", "value_degrees": 102.6}
{"angle": "S2-C3-C4", "value_degrees": 117.4}
{"angle": "S2-C3-C20", "value_degrees": 123.8}
{"angle": "C4-C3-C20", "value_degrees": 118.8}
{"angle": "C3-C4-C5", "value_degrees": 118.3}
{"angle": "C4-C5-N6", "value_degrees": 124.1}
{"angle": "C5-N6-C7", "value_degrees": 116.7}
{"angle": "N6-C7-N8", "value_degrees": 112.9}
{"angle": "N6-C7-C20", "value_degrees": 124.6}
{"angle": "N8-C7-C20", "value_degrees": 122.5}
{"angle": "C7-N8-C9", "value_degrees": 129.0}
{"angle": "N8-C9-O10", "value_degrees": 125.7}
{"angle": "N8-C9-C11", "value_degrees": 113.4}
{"angle": "O10-C9-C11", "value_degrees": 120.9}

CSc1ccnc(NC(=O)[C@H]2C[C@@H](C(F)(F)F)CN2)c1

{"bond": "C1-S2", "length_angstrom": 1.796}
{"bond": "S2-C3", "length_angstrom": 1.749}
{"bond": "C3:C4", "length_angstrom": 1.394}
{"bond": "C4:C5", "length_angstrom": 1.388}
{"bond": "C5:N6", "length_angstrom": 1.330}
{"bond": "N6:C7", "length_angstrom": 1.337}
{"bond": "C7-N8", "length_angstrom": 1.396}
{"bond": "N8-C9", "length_angstrom": 1.357}
{"bond": "C9=O10", "length_angstrom": 1.218}
{"bond": "C9-C11", "length_angstrom": 1.532}
{"bond": "C11-C12", "length_angstrom": 1.549}
{"bond": "C12-C13", "length_angstrom": 1.536}
{"bond": "C13-C14", "length_angstrom": 1.503}
{"bond": "C14-F15", "length_angstrom": 1.338}
{"bond": "C14-F16", "length_angstrom": 1.342}
{"bond": "C14-F17", "length_angstrom": 1.338}
{"bond": "C13-C18", "length_angstrom": 1.534}
{"bond": "C18-N19", "length_angstrom": 1.463}
{"bond": "C7:C20", "length_angstrom": 1.390}
{"bond": "C20:C3", "length_angstrom": 1.395}
{"bond": "N19-C11", "length_angstrom": 1.467}

{"angle": "C1-S2-C3", "value_degrees": 102.6}
{"angle": "S2-C3-C4", "value_degrees": 124.6}
{"angle": "S2-C3-C20", "value_degrees": 116.6}
{"angle": "C4-C3-C20", "value_degrees": 118.8}
{"angle": "C3-C4-C5", "value_degrees": 118.0}
{"angle": "C4-C5-N6", "value_degrees": 124.4}
{"angle": "C5-N6-C7", "value_degrees": 116.7}
{"angle": "N6-C7-N8", "value_degrees": 112.7}
{"angle": "N6-C7-C20", "value_degrees": 124.3}
{"angle": "N8-C7-C20", "value_degrees": 123.1}
{"angle": "C7-N8-C9", "value_degrees": 128.8}
{"angle": "N8-C9-O10", "value_degrees": 125.8}
{"angle": "N8-C9-C11", "value_degrees": 113.7}
{"angle": "O10-C9-C11", "value_degrees": 120.5}

CSc1ccnc(NC(=O)[C@H]2Cc3nccnc3[C@@H]2C(C)(C)C)n1

{"bond": "C1-S2", "length_angstrom": 1.797}
{"bond": "S2-C3", "length_angstrom": 1.745}
{"bond": "C3:C4", "length_angstrom": 1.397}
{"bond": "C4:C5", "length_angstrom": 1.379}
{"bond": "C5:N6", "length_angstrom": 1.335}
{"bond": "N6:C7", "length_angstrom": 1.333}
{"bond": "C7-N8", "length_angstrom": 1.386}
{"bond": "N8-C9", "length_angstrom": 1.387}
{"bond": "C9=O10", "length_angstrom": 1.214}
{"bond": "C9-C11", "length_angstrom": 1.506}
{"bond": "C11-C12", "length_angstrom": 1.547}
{"bond": "C12-C13", "length_angstrom": 1.495}
{"bond": "C13:N14", "length_angstrom": 1.324}
{"bond": "N14:C15", "length_angstrom": 1.342}
{"bond": "C15:C16", "length_angstrom": 1.387}
{"bond": "C16:N17", "length_angstrom": 1.341}
{"bond": "N17:C18", "length_angstrom": 1.327}
{"bond": "C18-C19", "length_angstrom": 1.511}
{"bond": "C19-C20", "length_angstrom": 1.547}
{"bond": "C20-C21", "length_angstrom": 1.530}
{"bond": "C20-C22", "length_angstrom": 1.528}
{"bond": "C20-C23", "length_angstrom": 1.529}
{"bond": "C7:N24", "length_angstrom": 1.335}
{"bond": "N24:C3", "length_angstrom": 1.332}
{"bond": "C19-C11", "length_angstrom": 1.547}
{"bond": "C18:C13", "length_angstrom": 1.401}

{"angle": "C1-S2-C3", "value_degrees": 101.9}
{"angle": "S2-C3-C4", "value_degrees": 118.1}
{"angle": "S2-C3-N24", "value_degrees": 119.8}
{"angle": "C4-C3-N24", "value_degrees": 122.2}
{"angle": "C3-C4-C5", "value_degrees": 116.1}
{"angle": "C4-C5-N6", "value_degrees": 123.2}
{"angle": "C5-N6-C7", "value_degrees": 115.4}
{"angle": "N6-C7-N8", "value_degrees": 112.8}
{"angle": "N6-C7-N24", "value_degrees": 127.1}
{"angle": "N8-C7-N24", "value_degrees": 120.1}
{"angle": "C7-N8-C9", "value_degrees": 134.6}
{"angle": "N8-C9-O10", "value_degrees": 117.8}
{"angle": "N8-C9-C11", "value_degrees": 119.5}
{"angle": "O10-C9-C11", "value_degrees": 122.6}